**Calculated geometry (gas phase, Å, at the energy minimum)**

22
C7H11NO3
H 0.18 -2.14 3.53
C 0.36 -2.82 2.71
H -1.38 4.09 -2.84
H -0.10 1.85 -3.52
C -0.51 2.79 -1.43
H -0.70 3.30 -0.49
O -0.48 0.95 -0.22
N -0.36 1.53 -1.50
C 0.06 -2.33 1.33
C 1.49 -2.49 1.76
H 2.06 -3.31 1.35
O 0.06 -1.03 -1.20
H -1.57 -0.93 1.32
H 2.05 -1.59 1.95
H -0.30 -3.06 0.62
C -0.43 3.56 -2.70
H -0.06 -0.26 1.88
H 0.18 -3.86 2.94
H 0.35 4.33 -2.59
O -0.15 2.77 -3.82
C -0.49 -0.95 1.15
C -0.25 -0.41 -0.23
SMILES: O=C(CC1CC1)O/N=C/CO

19
C6H7NO5
C -1.50 -1.96 -2.44
C 0.54 0.61 -0.74
H 0.38 2.11 2.36
C 0.77 1.44 1.59
H 1.79 1.76 1.38
O -2.13 -1.14 -3.28
O 1.50 -0.01 3.30
O -1.69 -3.15 -2.41
O 0.35 -0.92 1.61
N -0.40 -0.03 -1.58
C 0.83 0.05 2.14
C -0.53 -1.29 -1.51
H 1.51 -0.94 3.58
H -1.10 1.14 0.53
H -1.81 -0.24 -3.10
O 1.72 0.52 -0.92
H -0.00 -1.92 -0.80
C -0.08 1.48 0.33
H -0.14 2.49 -0.06
SMILES: O=C(O)/C=N/C(=O)CCC(=O)O